Bond dissociation enthalpy by substituent, computed (gas phase, 298.15 K, machine-learned potential, ±0.02 eV)

substituent: molecule | product | bond dissociation enthalpy (eV)
carbamoyl: NC(=O)CNCC(N)=O | NC(=O)C[N]CC(N)=O + [H] | 4.030
tert-butyl: CC(C)(C)CNCC(N)=O | CC(C)(C)C[N]CC(N)=O + [H] | 4.047
bromo: NC(=O)CNCBr | NC(=O)C[N]CBr + [H] | 4.266
chloro: NC(=O)CNCCl | NC(=O)C[N]CCl + [H] | 4.269
nitro: NC(=O)CNC[N+](=O)[O-] | NC(=O)C[N]C[N+](=O)[O-] + [H] | 4.338

dimethylphosphino: CSC(=O)CP(C)C | [CH2]SC(=O)CP(C)C + [H] | 4.135
H: CSC(C)=O | [CH2]SC(C)=O + [H] | 4.145
mercapto: CSC(=O)CS | [CH2]SC(=O)CS + [H] | 4.154
acetyl: CSC(=O)CC(C)=O | [CH2]SC(=O)CC(C)=O + [H] | 4.154
dihydroxyboryl: CSC(=O)CB(O)O | [CH2]SC(=O)CB(O)O + [H] | 4.158

vinyl: C=CCNC(=O)NCC#N | C=CCN[C]=O + N#CC[NH] | 4.098
carbamoyl: N#CCNC(=O)NCC(N)=O | N#CC[NH] + NC(=O)CN[C]=O | 4.127
methoxy: COCNC(=O)NCC#N | COCN[C]=O + N#CC[NH] | 4.155
hydroxy: N#CCNC(=O)NCO | N#CC[NH] + O=[C]NCO | 4.182
dimethylamino: CN(C)CNC(=O)NCC#N | CN(C)CN[C]=O + N#CC[NH] | 4.185